Heats of reaction, computed (isolated molecules, 298.15 K, from a machine-learned potential, ±3 kJ/mol):

reaction	heat of reaction (kJ/mol)
Cc1ccc(C2CCC2S(C)(=O)=O)cc1 + nitric acid, O[N+](=O)[O-] = Cc1ccc(C2CCC2S(C)(=O)=O)c([N+](=O)[O-])c1 + water, O	-117
COC(=O)C1CCC(=O)C(c2ccccc2)C1 + chlorine, ClCl = COC(=O)C1CCC(=O)C(c2ccc(Cl)cc2)C1 + hydrogen chloride, Cl	-124
CC(=O)OCC(N)(O)S + water, O = acetic acid, CC(=O)O + NC(O)(S)CO	2
CN(C)C1CCCC(F)O1 + chlorine, ClCl = CN(C)C1CCC(Cl)C(F)O1 + hydrogen chloride, Cl	-113
CC(C)CC(C)Cl + water, O = CC(C)CC(C)O + hydrogen chloride, Cl	25
CC(=O)C1CCCc2ocnc21 + hydrogen, [H][H] = CC(O)C1CCCc2ocnc21	-68
O=C1CC(CCl)C(=O)N1 + chlorine, ClCl = O=C1NC(=O)C(CCl)C1Cl + hydrogen chloride, Cl	-103
C=Cc1c[nH]c2cc(Cc3ccccc3)ccc12 + water, O = CC(O)c1c[nH]c2cc(Cc3ccccc3)ccc12	-40
COc1ccc(C(CC(C)=O)=NO)cc1 + methanol, CO = COc1ccc(C(CC(C)(O)OC)=NO)cc1	-39
C=C(C)C(C)(N)O + methane, C = propene, C=CC + CC(C)(N)O	15
CC(=N)OCCc1ccccc1 + nitric acid, O[N+](=O)[O-] = CC(=N)OCCc1ccccc1[N+](=O)[O-] + water, O	-122
OCc1ccc(Cc2ccccc2)cc1 + methane, C = Cc1ccc(CO)cc1 + toluene, Cc1ccccc1	11